Conformers, computed (isolated molecules, atoms numbered as in the SMILES, hydrogens last, ±0.004 eV):

COCOC(=O)N(OC(N)=O)c1nc(Cl)n(C(=O)NC(C)C)n1

| conformer | shape | ΔE (eV) |
| --- | --- | --- |
| 1 | C1-O2-C3-O4 75°; O2-C3-O4-C5 -103°; C3-O4-C5-O6 4°; O4-C5-N7-O8 13°; C5-N7-O8-C9 75° | 0.000 |
| 2 | C1-O2-C3-O4 -72°; O2-C3-O4-C5 161°; C3-O4-C5-O6 7°; O4-C5-N7-O8 14°; C5-N7-O8-C9 74° | 0.001 |
| 3 | C1-O2-C3-O4 -71°; O2-C3-O4-C5 167°; C3-O4-C5-O6 7°; O4-C5-N7-O8 14°; C5-N7-O8-C9 73° | 0.003 |
| 4 | C1-O2-C3-O4 69°; O2-C3-O4-C5 -161°; C3-O4-C5-O6 -9°; O4-C5-N7-O8 -176°; C5-N7-O8-C9 76° | 0.021 |
| 5 | C1-O2-C3-O4 -67°; O2-C3-O4-C5 -86°; C3-O4-C5-O6 -2°; O4-C5-N7-O8 13°; C5-N7-O8-C9 76° | 0.063 |

COCOC(=O)O/N=C/OC[C@@H]1N[C@@H]([Si](C)(C)C)C[C@H]1P(C)C

| conformer | shape | ΔE (eV) |
| --- | --- | --- |
| 1 | C1-O2-C3-O4 -74°; O2-C3-O4-C5 101°; C3-O4-C5-O6 0°; O4-C5-O7-N8 179°; C5-O7-N8-C9 170° | 0.000 |
| 2 | C1-O2-C3-O4 68°; O2-C3-O4-C5 83°; C3-O4-C5-O6 6°; O4-C5-O7-N8 177°; C5-O7-N8-C9 160° | 0.034 |
| 3 | C1-O2-C3-O4 -70°; O2-C3-O4-C5 179°; C3-O4-C5-O6 0°; O4-C5-O7-N8 178°; C5-O7-N8-C9 170° | 0.064 |
| 4 | C1-O2-C3-O4 -68°; O2-C3-O4-C5 -84°; C3-O4-C5-O6 -6°; O4-C5-O7-N8 -180°; C5-O7-N8-C9 -169° | 0.081 |
| 5 | C1-O2-C3-O4 -68°; O2-C3-O4-C5 -83°; C3-O4-C5-O6 -7°; O4-C5-O7-N8 -177°; C5-O7-N8-C9 -167° | 0.126 |

COCOC(=O)O/N=C/OC[C@@H]1N[C@H]([Si](C)(C)C)C[C@@H]1P(C)C

| conformer | shape | ΔE (eV) |
| --- | --- | --- |
| 1 | C1-O2-C3-O4 -75°; O2-C3-O4-C5 100°; C3-O4-C5-O6 0°; O4-C5-O7-N8 177°; C5-O7-N8-C9 170° | 0.000 |
| 2 | C1-O2-C3-O4 75°; O2-C3-O4-C5 -100°; C3-O4-C5-O6 -2°; O4-C5-O7-N8 178°; C5-O7-N8-C9 168° | 0.002 |
| 3 | C1-O2-C3-O4 -68°; O2-C3-O4-C5 -83°; C3-O4-C5-O6 -8°; O4-C5-O7-N8 175°; C5-O7-N8-C9 154° | 0.044 |
| 4 | C1-O2-C3-O4 70°; O2-C3-O4-C5 180°; C3-O4-C5-O6 0°; O4-C5-O7-N8 -177°; C5-O7-N8-C9 -164° | 0.079 |
| 5 | C1-O2-C3-O4 70°; O2-C3-O4-C5 79°; C3-O4-C5-O6 -1°; O4-C5-O7-N8 -14°; C5-O7-N8-C9 171° | 0.101 |

COCOC(=O)O/N=C\OC[C@@H]1N[C@@H]([Si](C)(C)C)C[C@@H]1P(C)C

| conformer | shape | ΔE (eV) |
| --- | --- | --- |
| 1 | C1-O2-C3-O4 -67°; O2-C3-O4-C5 -80°; C3-O4-C5-O6 -11°; O4-C5-O7-N8 175°; C5-O7-N8-C9 79°; hydrogen bond N13-H···O6 2.10 Å | 0.000 |
| 2 | C1-O2-C3-O4 -65°; O2-C3-O4-C5 -83°; C3-O4-C5-O6 -15°; O4-C5-O7-N8 173°; C5-O7-N8-C9 141° | 0.028 |
| 3 | C1-O2-C3-O4 -68°; O2-C3-O4-C5 -84°; C3-O4-C5-O6 -4°; O4-C5-O7-N8 -175°; C5-O7-N8-C9 -130° | 0.068 |
| 4 | C1-O2-C3-O4 76°; O2-C3-O4-C5 -101°; C3-O4-C5-O6 0°; O4-C5-O7-N8 2°; C5-O7-N8-C9 171° | 0.106 |
| 5 | C1-O2-C3-O4 -75°; O2-C3-O4-C5 101°; C3-O4-C5-O6 2°; O4-C5-O7-N8 180°; C5-O7-N8-C9 -178° | 0.143 |

COCOC(=O)O/N=C\OC[C@@H]1N[C@@H]([Si](C)(C)C)C[C@H]1P(C)C

| conformer | shape | ΔE (eV) |
| --- | --- | --- |
| 1 | C1-O2-C3-O4 -68°; O2-C3-O4-C5 -178°; C3-O4-C5-O6 2°; O4-C5-O7-N8 6°; C5-O7-N8-C9 179° | 0.000 |
| 2 | C1-O2-C3-O4 66°; O2-C3-O4-C5 88°; C3-O4-C5-O6 11°; O4-C5-O7-N8 11°; C5-O7-N8-C9 -175° | 0.027 |
| 3 | C1-O2-C3-O4 70°; O2-C3-O4-C5 -174°; C3-O4-C5-O6 0°; O4-C5-O7-N8 -176°; C5-O7-N8-C9 178° | 0.072 |
| 4 | C1-O2-C3-O4 -75°; O2-C3-O4-C5 100°; C3-O4-C5-O6 3°; O4-C5-O7-N8 177°; C5-O7-N8-C9 -167° | 0.073 |
| 5 | C1-O2-C3-O4 75°; O2-C3-O4-C5 -101°; C3-O4-C5-O6 -1°; O4-C5-O7-N8 180°; C5-O7-N8-C9 179° | 0.074 |

COCOC(=O)c1nc[nH]c1F

| conformer | shape | ΔE (eV) |
| --- | --- | --- |
| 1 | C1-O2-C3-O4 -74°; O2-C3-O4-C5 101°; C3-O4-C5-O6 -1°; O4-C5-C7-N8 -1° | 0.000 |
| 2 | C1-O2-C3-O4 -75°; O2-C3-O4-C5 101°; C3-O4-C5-O6 0°; O4-C5-C7-N8 179° | 0.000 |
| 3 | C1-O2-C3-O4 -69°; O2-C3-O4-C5 -178°; C3-O4-C5-O6 1°; O4-C5-C7-N8 2° | 0.009 |
| 4 | C1-O2-C3-O4 -70°; O2-C3-O4-C5 -179°; C3-O4-C5-O6 0°; O4-C5-C7-N8 -179° | 0.029 |